**Enthalpies of isomers, computed (isolated molecules, 298.15 K)**

**C12H24N2O3S (±3 kJ/mol)**

isomer	enthalpy above the lowest of these (kJ/mol)
N[C@]1(S(N)(=O)=O)CC[C@H]2CCCC[C@@H]2[C@H](CO)C1	0
CC[C@H]1CCC[C@H]2CCC[C@@]2(O)N[C@@H]1S(N)(=O)=O	21
CC[C@H]1CC[C@H]2CC[C@H](O)CN[C@@H]2[C@@H]1S(N)(=O)=O	34
NS(=O)(=O)[C@H]1CC[C@H]2[C@H](CCO)CNCCC[C@@H]21	67
OCC[C@H]1[C@H](O)CCCCN1CS[C@@H]1NCCO1	166
CCO[C@H]1O[C@H](NO)[C@@H]2[C@@H](NC[C@H]2C(C)(C)C)S1	236

**C5H14N2S (±1.5 kJ/mol)**

isomer	enthalpy above the lowest of these (kJ/mol)
CSC[C@H](N)CCN	0
CN(C)C[C@H](S)CN	42

**C15H25BN2O2S (±1.3 kJ/mol)**

isomer	enthalpy above the lowest of these (kJ/mol)
CN[C@H]1C[C@]2(C#CN3CCCC3)C[C@H](S)CC[C@]12B(O)O	0
CN[C@H]1C[C@]2(C#CN3CCCC3)C[C@@H](S)CC[C@]12B(O)O	25
CN[C@H]1C[C@]2(C#CN3CCCC3)C[C@H](S)CC[C@@]12B(O)O	67
CN[C@H]1C[C@]2(C#CN3CCCC3)C[C@@H](S)CC[C@@]12B(O)O	82